Conformers of COC(=O)c1nc(S)cc(Br)n1, calculated (isolated molecules, atoms numbered as in the SMILES, hydrogens last, ±0.4 kJ/mol):

conformer: shape | relative energy (kJ/mol)
1: C1-O2-C3-O4 0°; O2-C3-C5-N6 -179°; N6-C7-S8-H16 1° | 0.0
2: C1-O2-C3-O4 0°; O2-C3-C5-N6 180°; N6-C7-S8-H16 -180° | 5.0
3: C1-O2-C3-O4 0°; O2-C3-C5-N6 0°; N6-C7-S8-H16 180° | 5.2